# Computed proton affinities of CON(c1cnn(C)c1)C(O)C(F)(F)C(C)=O (gas phase, 298.15 K, ±0.03 eV)

ion formed: atom; proton affinity (eV)
CON(c1c[nH+]n(C)c1)C(O)C(F)(F)C(C)=O: N; 9.610
CO[NH+](c1cnn(C)c1)C(O)C(F)(F)C(C)=O: N; 9.453
C[OH+]N(c1cnn(C)c1)C(O)C(F)(F)C(C)=O: O; 8.636